Computed geometry (gas phase, Å, at the energy minimum)

**NN[C@@H]1C[C@@H]2CC[C@H]2S[C@@H]1[N+](=O)[O-], C7H13N3O2S**

Rotational constants (GHz): 1.147, 0.568, 0.478

26
C7H13N3O2S
O -2.257 -0.315 -0.986
N -1.995 -1.313 -0.330
H 0.861 2.452 -2.017
H -0.860 -1.051 3.841
S 0.558 -1.790 -1.171
C -0.584 -1.468 0.189
N -1.355 -0.183 2.076
C 1.114 0.855 -0.529
H 2.811 0.083 -2.289
H 0.671 -0.622 1.640
N -1.357 -1.279 2.988
H 1.987 0.412 -0.040
H -0.628 -2.376 0.782
H -2.316 -1.489 3.222
H -0.238 0.253 -2.081
H -1.298 0.706 2.557
C 1.850 0.551 -2.501
H 1.702 0.635 -3.574
C 0.716 -0.071 -1.669
H 0.334 1.756 1.284
O -2.783 -2.204 -0.063
H 2.523 2.417 -1.375
C 0.026 1.066 0.493
C 1.649 1.817 -1.613
H -0.880 1.456 0.030
C -0.251 -0.297 1.137

**NN[C@@H]1C[C@@H]2CC[C@H]2S[C@H]1[N+](=O)[O-], C7H13N3O2S**

Rotational constants (GHz): 1.264, 0.531, 0.410

26
C7H13N3O2S
C -0.774 2.512 1.482
H 0.517 1.475 -1.021
O 0.099 -3.347 -0.112
C -0.400 0.943 -0.750
C -0.188 -0.563 -0.977
H 0.443 2.176 3.392
H -1.133 -1.093 -0.792
O 2.138 -2.952 -0.740
C 0.344 0.732 1.661
N 1.050 -2.607 -0.306
H 1.308 1.129 1.331
H 0.777 -2.602 -2.836
C -0.743 1.182 0.696
N -0.012 -1.986 -2.968
H -0.019 3.213 1.126
H 1.829 -0.694 -0.202
C -0.246 1.698 2.702
H -1.190 1.276 -1.427
N 0.280 -0.738 -2.346
H -1.729 3.020 1.584
H -0.141 -0.024 -2.924
H -1.651 0.630 0.953
H -1.070 1.243 3.249
C 0.860 -1.148 -0.007
H -0.823 -2.423 -2.540
S 0.474 -1.054 1.776

**NN[C@@H]1C[C@H]2CCCC[C@H]21, C8H16N2**

Rotational constants (GHz): 2.501, 0.887, 0.765

26
C8H16N2
C -1.090 0.760 0.181
H -2.185 -1.217 0.194
C -0.175 -0.877 -0.862
N -0.400 -2.808 -2.274
H -0.582 -0.473 1.877
H -0.073 1.081 -1.703
N 0.135 -1.491 -2.129
H 0.313 -1.458 -0.076
C 0.153 0.620 -0.737
C 1.503 1.100 -0.237
H 0.363 2.423 1.864
H 0.689 1.244 3.126
C -1.641 -0.536 -0.459
H 1.819 -0.225 1.441
H 2.298 0.631 -0.819
C 0.504 1.354 2.056
H -1.257 -2.901 -1.735
H 1.576 2.177 -0.413
H -1.678 1.666 0.034
H -2.236 -0.328 -1.350
H 0.274 -3.450 -1.879
C 1.699 0.846 1.256
C -0.752 0.586 1.661
H -1.608 0.889 2.266
H -0.269 -0.939 -2.876
H 2.619 1.327 1.591

**NN[C@@H]1CC[C@@H](Br)[C@@H](SCOC(F)(F)F)[C@H]1N, C8H15BrF3N3OS**

Rotational constants (GHz): 0.389, 0.214, 0.152

32
C8H15BrF3N3OS
N 0.532 -0.132 -1.973
F 1.788 -5.169 0.514
H 0.126 0.346 -2.768
H -0.528 2.953 -1.991
N -2.478 2.736 -2.127
H -1.973 2.823 0.648
C 2.122 -4.042 -0.128
H -0.259 3.120 0.409
N -1.180 2.178 -1.950
H 1.437 1.538 1.538
H -2.893 3.000 -1.240
H 1.169 -2.593 1.701
C -0.697 1.553 1.824
C -0.981 1.443 -0.705
F 3.117 -3.486 0.573
C 0.616 -0.120 0.473
H -1.483 0.822 2.027
C -1.004 2.329 0.543
H 0.023 -1.000 -1.852
C 0.623 0.825 1.667
F 2.583 -4.361 -1.321
O 1.079 -3.214 -0.283
C 0.427 -2.838 0.944
H 1.579 -0.619 0.366
S -0.633 -1.443 0.639
C 0.361 0.701 -0.800
H -1.784 0.699 -0.652
H -0.209 -3.652 1.286
H -3.062 2.018 -2.535
H 1.145 1.471 -0.823
H -0.651 2.225 2.679
Br 1.087 -0.110 3.317

**NN[C@@H]1CC[C@@H](Br)[C@H](SCOC(F)(F)F)[C@H]1N, C8H15BrF3N3OS**

Rotational constants (GHz): 0.315, 0.261, 0.184

32
C8H15BrF3N3OS
H 0.296 -2.329 -3.434
C 0.607 -1.034 1.986
C 0.402 -1.807 -2.485
C -1.034 0.327 -0.055
H -0.110 3.229 2.848
H -0.180 -1.455 2.616
S -1.182 -1.908 -1.691
H -1.611 3.775 2.502
H 1.307 -1.261 -0.030
C 2.033 -0.245 -3.108
O 0.760 -0.427 -2.735
H -0.255 2.737 0.701
C 0.472 -1.598 0.582
F 2.208 1.034 -3.385
C -0.849 0.909 1.345
H 1.179 -2.283 -1.892
H 0.578 0.890 2.952
N -1.038 2.945 2.554
F 2.902 -0.582 -2.142
Br 0.670 -3.541 0.664
F 2.364 -0.964 -4.184
C 0.485 0.484 1.944
H -1.670 -1.617 0.561
H -0.250 0.749 -0.702
H -2.560 1.616 -0.340
H 1.562 -1.341 2.409
H -1.664 0.547 1.976
N -2.380 0.635 -0.509
H -2.467 0.457 -1.501
C -0.857 -1.202 -0.041
H 1.300 0.904 1.342
N -1.019 2.356 1.252

**NN[C@@H]1CC[C@H](Br)[C@@H](SCOC(F)(F)F)[C@H]1N, C8H15BrF3N3OS**

Rotational constants (GHz): 0.428, 0.187, 0.151

32
C8H15BrF3N3OS
H -1.456 1.026 4.163
H 0.359 -1.005 -1.274
F 3.960 -3.077 -1.582
H -3.052 0.716 3.997
H 0.283 -2.423 0.989
F 4.733 -1.274 -2.479
C -0.687 -0.671 0.576
C -1.263 0.489 1.384
N 0.158 -1.513 1.412
N -1.964 -0.062 2.531
C -0.891 0.740 -1.542
O 2.981 -1.214 -1.106
N -2.215 0.969 3.492
C -2.219 1.309 0.529
C 2.630 0.136 -1.468
H -0.427 1.135 1.709
S 1.514 0.799 -0.252
C 0.010 -0.150 -0.694
Br -2.263 -0.386 -2.396
C -1.542 1.843 -0.725
C 3.625 -1.898 -2.066
H -1.377 -0.790 2.922
H -1.532 -1.281 0.247
H -0.746 2.541 -0.449
F 2.866 -2.088 -3.151
H -3.061 0.668 0.260
H 1.080 -1.101 1.502
H 2.174 0.140 -2.456
H -2.247 2.392 -1.348
H 3.522 0.758 -1.464
H -0.341 1.142 -2.388
H -2.611 2.130 1.127